## Deprotonation enthalpies of CSCC(=O)NCS (computed, isolated molecules, 298.15 K, ±1.9 kJ/mol)

| ion formed | atom | deprotonation enthalpy (kJ/mol) |
| --- | --- | --- |
| CSCC(=O)NC[S-] | S | 1432.5 |
| CSCC(=O)[N-]CS | N | 1463.8 |
| CS[CH-]C(=O)NCS | C | 1490.8 |